**Computed deprotonation enthalpies (gas phase, 298.15 K, ±1.9 kJ/mol)**

CC(=O)CC(Cl)Cl:

ion formed: atom | deprotonation enthalpy (kJ/mol)
[CH2-]C(=O)CC(Cl)Cl: C | 1489

SC1CCC(C2CC2)C1:

[S-]C1CCC(C2CC2)C1: S | 1470

C#Cn1cnc(CC)n1:

[C-]#Cn1cnc(CC)n1: C | 1511

CCCC=NCCN:

CCCC=NCC[NH-]: N | 1634

hydroxymethylcyclopentane, OCC1CCCC1:

[O-]CC1CCCC1: O | 1568